Calculated positions (Å) and forces (meV/Å, ±9), distorted molecules. Atoms in the order of the SMILES, hydrogens last

## [N-]=[N+]=CC(=O)CC1CCC1

Energy above the relaxed shape: 3744 meV

20
positions, forces
N 1.808 1.291 2.803 -1209 -316 -577
N 1.275 0.299 2.582 2209 982 1399
C 0.990 -0.958 2.485 -1056 -905 -157
C 0.793 -1.530 1.119 1419 3512 5150
O 0.419 -2.610 1.030 -2338 -6989 -735
C 1.040 -0.714 0.056 2137 7519 -3729
C -0.177 0.402 -0.186 4442 -11095 -9817
C -1.433 -0.213 -0.593 60 -1565 -5611
C -1.576 0.920 -1.664 -3641 1037 -603
C -0.109 1.097 -1.682 -58 2209 3794
H 0.735 -1.517 3.401 137 553 -694
H 1.346 -1.224 -0.819 -889 -860 -1128
H 1.992 -0.005 0.087 -1623 -1281 941
H -0.183 1.114 0.342 -237 9256 8242
H -2.184 -0.428 0.015 -3233 -275 3105
H -1.412 -1.213 -1.236 1003 1802 1428
H -2.092 0.740 -2.711 724 258 2285
H -2.081 1.813 -1.106 724 -1330 -1348
H 0.385 0.645 -2.431 1638 -2354 -2197
H 0.266 2.130 -1.698 -209 -159 252

## COCOC

Energy above the relaxed shape: 222 meV

13
positions, forces
C -0.195 0.207 -1.832 -554 -116 -977
O -0.828 0.600 -0.648 134 1131 381
C -0.905 -0.389 0.282 1660 -954 968
O 0.423 -0.819 0.752 -2214 57 -794
C 0.974 0.187 1.548 2336 -827 -889
H -0.804 -0.603 -2.265 426 64 -150
H 0.841 -0.125 -1.713 -196 96 212
H -0.247 1.077 -2.498 155 -337 153
H -1.445 -0.015 1.156 -152 -7 -291
H -1.340 -1.279 -0.151 -193 -387 64
H 0.418 0.370 2.421 -945 462 1078
H 1.949 -0.232 1.841 -268 387 111
H 1.173 1.073 0.956 -189 432 132

## FC(F)CC=C=Cc1cccs1

Energy above the relaxed shape: 6065 meV

20
positions, forces
F -0.542 -0.967 -3.816 16 -285 -346
C 0.309 -0.068 -3.293 -3939 4373 -2735
F 1.024 0.516 -4.279 541 -494 -642
C -0.457 1.058 -2.637 -7007 -8121 -2877
C -1.424 0.266 -1.405 -1160 -1031 -14526
C -1.178 0.571 -0.315 3035 3239 18161
C -0.984 0.742 1.122 -12 -600 -5542
C -0.016 -0.007 1.931 -5557 -1622 -22397
C 0.180 0.132 3.043 3058 3491 21162
C 1.069 -0.846 3.473 3298 -1782 5542
C 1.450 -1.744 2.547 2448 -1532 2339
S 0.823 -1.410 1.084 -1925 1826 -1498
H 0.862 -0.455 -2.622 4489 -3512 4079
H -1.140 1.332 -3.453 82 860 687
H 0.057 1.688 -2.179 4445 5678 3464
H -2.237 -0.293 -1.845 74 -288 179
H -1.426 1.590 1.598 -372 385 69
H -0.216 0.863 3.879 552 -1286 -2354
H 1.543 -0.895 4.574 -1315 131 -2598
H 2.215 -2.525 2.714 -749 568 -169

## NC[C@H](O)/C=C/CF

Energy above the relaxed shape: 747 meV

18
positions, forces
N 0.951 2.581 -1.192 -872 -1083 425
C 1.014 1.445 -0.243 2252 -1257 -2933
C 0.115 0.306 -0.773 -1636 3216 -1815
O -1.234 0.861 -0.958 884 -2143 987
C 0.077 -0.858 0.020 853 -2093 2598
C -0.967 -1.357 0.686 211 1305 -1230
C -0.909 -2.505 1.541 2325 -1105 4250
F -1.661 -3.524 1.083 -596 -1254 -904
H 1.475 2.406 -2.028 288 103 -103
H 1.239 3.421 -0.743 340 542 38
H 0.690 1.802 0.670 -619 386 2017
H 2.086 1.026 -0.197 -1409 548 380
H 0.454 0.051 -1.779 375 -58 -131
H -1.035 1.708 -1.290 135 1823 -722
H 1.072 -1.275 0.252 -457 -99 -348
H -1.923 -0.889 0.564 -409 112 -157
H -1.301 -2.335 2.590 122 461 -1073
H 0.177 -2.878 1.828 -1788 597 -1280

## COC(=O)[C@H](C)OO

Energy above the relaxed shape: 4913 meV

16
positions, forces
C 2.421 -0.915 0.184 735 6127 -2244
O 1.065 -0.623 0.384 -732 -4647 5646
C 0.312 0.193 -0.212 11134 492 -6476
O 0.802 0.756 -1.175 220 1518 -1870
C -0.881 0.466 0.118 -11988 -1657 10553
C -1.786 -0.909 0.311 -3132 4611 -2235
O -1.686 1.324 -0.470 -3766 -4238 -4385
O -1.238 2.514 -0.464 5931 7284 -1831
H 2.990 -1.564 0.771 -535 -1155 1767
H 2.909 0.184 0.228 -432 -2566 -101
H 2.488 -1.188 -0.824 545 -577 -1528
H -0.988 0.914 1.207 1439 -1223 -970
H -2.914 -0.614 0.686 3142 -802 -969
H -1.324 -1.609 0.843 1817 -2334 2946
H -1.803 -1.354 -0.670 -632 67 -624
H -0.293 2.586 -1.115 -3744 -898 2322

## C=C(/C=C/C#N)OC(C)=O

Energy above the relaxed shape: 344 meV

17
positions, forces
C 1.650 -1.453 -0.391 189 -589 -48
C 0.738 -0.625 0.139 1251 -2798 2146
C 0.312 -0.819 1.567 161 1422 -2374
C -0.575 0.016 2.104 -495 -509 1253
C -0.984 -0.178 3.471 53 300 81
N -1.287 -0.287 4.587 27 -43 -324
O 0.191 0.397 -0.477 -1558 1947 -1635
C -0.232 0.327 -1.818 921 -306 52
C -0.784 1.666 -2.189 -1610 -2046 -2135
O -0.080 -0.636 -2.518 -323 664 611
H 1.961 -1.398 -1.431 -37 63 358
H 2.043 -2.278 0.222 -242 575 -339
H 0.791 -1.578 2.120 348 -756 477
H -1.052 0.806 1.564 -42 236 -263
H -0.103 2.416 -2.051 1768 1772 664
H -1.665 1.850 -1.624 -646 276 584
H -1.067 1.669 -3.269 235 -208 891

## C#CC[C@H](C)OC(=O)C[C@H]1CO1

Energy above the relaxed shape: 1631 meV

24
positions, forces
C -2.266 0.699 1.608 -9504 8002 -525
C -1.417 -0.035 1.650 9464 -7601 1307
C -0.209 -0.910 1.865 -895 -2057 -2017
C 1.095 -0.281 1.357 702 883 3080
C 1.436 0.964 2.168 2403 -1952 2769
O 1.070 0.187 0.063 -657 159 -1376
C 1.112 -0.741 -0.877 -18 -1345 -1315
O 1.301 -1.933 -0.699 -140 1156 186
C 0.799 -0.169 -2.237 1903 122 -1827
C -0.615 -0.395 -2.547 -3095 2857 334
C -1.608 0.648 -2.031 -1816 -5061 -2313
O -1.300 0.575 -3.455 804 -369 1733
H -3.120 1.409 1.594 1327 -1119 -66
H -0.099 -1.320 2.915 -184 853 -1189
H -0.300 -1.857 1.171 -225 1567 1447
H 1.896 -1.021 1.471 -218 84 -57
H 1.539 0.615 3.302 -67 878 -2281
H 0.728 1.722 2.151 -1652 1118 -254
H 2.396 1.426 1.854 -459 -529 191
H 1.382 -0.763 -3.025 -329 1036 1210
H 0.995 0.940 -2.327 17 -1298 224
H -0.992 -1.376 -2.703 -21 -684 33
H -2.632 0.256 -1.730 1284 571 -664
H -1.310 1.426 -1.468 1377 2727 1370

## O/C=C/C=C/C=C\OC(F)(F)F

Energy above the relaxed shape: 3775 meV

19
positions, forces
O -2.234 -4.446 -0.249 -4543 446 1571
C -1.100 -3.749 -0.349 -10637 9587 952
C -1.304 -2.317 -0.224 5136 -3836 -38
C -0.032 -1.653 -0.248 2208 4132 0
C 0.088 -0.206 -0.046 -2839 -4000 -4
C 1.254 0.492 -0.230 1324 129 -154
C 1.438 1.776 -0.056 440 1265 -352
O 0.300 2.490 0.317 1983 2687 -431
C 0.606 3.820 0.425 -240 1407 3357
F 1.526 4.178 1.378 -615 -2042 2289
F -0.544 4.395 0.794 357 -27 -713
F 1.224 4.514 -0.487 -1275 -507 -4144
H -3.102 -3.805 0.111 4039 -2632 -1786
H -0.355 -4.293 -0.280 7530 -4523 -135
H -2.089 -1.776 0.260 -963 -279 -385
H 1.015 -2.200 -0.468 -2766 1076 360
H -0.780 0.447 0.224 457 -1156 -285
H 2.108 0.064 -0.623 1570 -1486 -557
H 2.384 2.304 -0.312 -1165 -239 454